Bonds broken and formed (calculated, gas phase, 298.15 K, bond dissociation enthalpies in kcal/mol, ±0.5 kcal/mol)

CC(C)CC(O)CCO + hydrogen peroxide, OO -> methanol, CO + CC(O)CC(O)CCO
Broken: C-C in CC(C)CC(O)CCO 88.4, O-O in hydrogen peroxide, OO 50.1
Formed: C-O in methanol, CO 91.8, C-O in CC(O)CC(O)CCO 95.2
ΔH = 138.5 - 187.0 = -48.5 kcal/mol